# Electron affinities of radicals (computed, isolated molecules, 298.15 K, machine-learned potential, ±2 kJ/mol)

radical	anion	electron affinity (kJ/mol)
CN(C)CCC[NH]	CN(C)CCC[NH-]	73
CN(C)CCC[O]	CN(C)CCC[O-]	180
COC(=O)[CH]CC(=O)OO	COC(=O)[CH-]CC(=O)OO	205
COC(=O)C[CH]C(=O)OO	COC(=O)C[CH-]C(=O)OO	221
COC(=O)CCC(=O)O[O]	COC(=O)CCC(=O)O[O-]	246
COC(=O)[CH]CCC(=O)O	COC(=O)[CH-]CCC(=O)O	231
COC(=O)CC[CH]C(=O)O	COC(=O)CC[CH-]C(=O)O	181
COC(=O)CCCC([O])=O	COC(=O)CCCC(=O)[O-]	340
COC(=O)[CH]CCC(C)=O	COC(=O)[CH-]CCC(C)=O	180
COC(=O)CC[CH]C(C)=O	COC(=O)CC[CH-]C(C)=O	182
[CH2]C(=O)CCCC(=O)OC	[CH2-]C(=O)CCCC(=O)OC	191
COC(=O)[CH]CCF	COC(=O)[CH-]CCF	180
COC(=O)[CH]CCN	COC(=O)[CH-]CCN	166
COC(=O)[CH]CON=O	COC(=O)[CH-]CON=O	226